Proton affinities of CN(C)COC(=O)c1cccc(S)c1, computed (isolated molecules, 298.15 K, ±0.6 kcal/mol):

ion formed: atom; proton affinity (kcal/mol)
C[NH+](C)COC(=O)c1cccc(S)c1: N; 227.1
CN(C)COC(=O)c1cccc([SH2+])c1: S; 189.1